Computed geometry and vibrations (isolated molecules, Å, at the energy minimum):

CC(=O)/C=C\[C@@H](O)C(=O)O, C6H8O4:

18
CC(=O)/C=C\[C@@H](O)C(=O)O
H -0.5158 -0.0989 -2.2471
H 0.4057 0.9844 1.2747
C -0.6713 0.9903 1.0888
C 2.0371 -0.9248 -1.9750
O -2.2532 0.2136 2.6883
O -1.2078 2.2441 1.4048
C 1.0620 -0.6944 -0.8595
H 2.2735 0.0196 -2.4647
H 2.9399 -1.3875 -1.5917
C -1.3080 -0.0699 1.9991
O -0.7623 -1.2725 1.9737
H -1.9117 2.0668 2.0463
H -1.8546 1.1548 -0.7221
C -0.2096 -0.0383 -1.2111
H 1.5784 -1.5699 -2.7252
O 1.3222 -1.0407 0.2870
C -0.9526 0.6796 -0.3566
H 0.0282 -1.2563 1.3902

Vibrational wavenumbers, cm⁻¹: 60, 103, 108, 138, 178, 192, 314, 325, 353, 369, 475, 483, 537, 603, 654, 717, 721, 780, 858, 888, 924, 992, 1012, 1043, 1079, 1139, 1232, 1239, 1242, 1298, 1332, 1398, 1426, 1442, 1465, 1472, 1483, 1658, 1723, 1829, 3048, 3048, 3118, 3172, 3173, 3189, 3399, 3692
Zero-point energy: 87.4 kcal/mol
Entropy at 298.15 K (vibrations below 60 cm^-1 counted as 60): 412.7 J/(mol K)
Rotational constants (GHz): 2.575, 0.843, 0.706

CSc1ccc(CCO)o1, C7H10O2S:

20
CSc1ccc(CCO)o1
C 0.4178 1.8696 -0.9420
H 1.3434 -0.3968 -1.7435
H -1.8671 -2.5005 -0.6854
C 0.0015 1.2236 1.5547
O 1.6263 0.2816 -2.3628
H 0.0605 2.1838 2.0359
H -0.4125 -0.2597 3.2070
H -2.1105 -3.9759 0.2679
C 1.7157 1.5039 -1.6593
H 0.4805 2.8956 -0.5780
O 0.0130 -0.3439 -0.0321
H -0.4020 1.8172 -1.6611
S -0.3542 -2.6938 1.1858
C -0.2255 -0.9680 1.1700
C -0.2429 -0.0460 2.1671
C -1.9297 -2.9048 0.3205
C 0.1378 0.9942 0.2238
H 1.9411 2.2626 -2.4061
H -2.7315 -2.4256 0.8751
H 2.5382 1.4831 -0.9375

Vibrational wavenumbers, cm⁻¹: 36, 58, 97, 111, 155, 159, 235, 288, 358, 376, 423, 466, 497, 636, 644, 708, 722, 806, 864, 869, 930, 960, 976, 982, 998, 1027, 1068, 1100, 1144, 1197, 1217, 1225, 1265, 1352, 1367, 1385, 1392, 1440, 1467, 1474, 1492, 1518, 1553, 1644, 3014, 3047, 3054, 3103, 3106, 3152, 3156, 3258, 3273, 3814
Zero-point energy: 101.0 kcal/mol
Entropy at 298.15 K (vibrations below 60 cm^-1 counted as 60): 431.5 J/(mol K)
Rotational constants (GHz): 1.943, 0.701, 0.572

CS(=O)(=O)C(=O)CCC(=O)c1ccc(C#N)cc1, C12H11NO4S:

29
CS(=O)(=O)C(=O)CCC(=O)c1ccc(C#N)cc1
H -2.4769 -1.6207 3.9524
C -0.8381 -1.2866 0.9966
C 0.3216 0.5633 -2.2274
C 0.2225 -0.6029 -1.2652
H -0.1747 -1.4816 -1.7773
H 1.2085 -0.8740 -0.8845
O -1.2774 0.7802 -0.0451
O 1.6506 1.7215 -0.5708
C -1.8436 -1.8641 3.1120
N -1.5494 -4.8046 4.9940
C -1.2015 -3.1052 3.0668
C 1.8523 4.4101 -1.6286
H -0.6615 0.9261 -2.5284
C -0.6822 -0.2753 -0.0940
C 1.0627 1.7171 -1.6167
H 0.8550 0.2876 -3.1397
C -0.3783 -3.4376 1.9911
C -1.3926 -4.0457 4.1336
O 1.9598 2.9095 -3.7674
H 1.9068 5.3142 -2.2308
H -2.1452 0.0022 2.0871
H 0.4414 -2.7906 0.1315
C -1.6600 -0.9628 2.0781
O -0.2725 3.6008 -2.9171
H 1.2302 4.5648 -0.7528
H 2.8433 4.0630 -1.3560
S 1.0855 3.2164 -2.6710
C -0.1987 -2.5257 0.9602
H 0.1121 -4.3993 1.9692

Vibrational wavenumbers, cm⁻¹: 15, 24, 28, 46, 74, 98, 103, 143, 167, 184, 192, 203, 238, 268, 312, 328, 339, 372, 392, 406, 451, 502, 518, 529, 543, 553, 570, 578, 651, 706, 722, 746, 772, 801, 848, 867, 941, 962, 972, 977, 985, 1004, 1010, 1031, 1040, 1083, 1128, 1182, 1196, 1201, 1219, 1238, 1273, 1318, 1336, 1351, 1371, 1385, 1404, 1436, 1447, 1452, 1458, 1459, 1543, 1609, 1657, 1750, 1794, 2282, 3051, 3059, 3069, 3097, 3111, 3175, 3192, 3202, 3206, 3216, 3219
Zero-point energy: 133.5 kcal/mol
Entropy at 298.15 K (vibrations below 60 cm^-1 counted as 60): 567.1 J/(mol K)
Rotational constants (GHz): 1.481, 0.129, 0.126